Calculated positions (Å), a relaxed molecule. Atoms in the order of the SMILES, hydrogens last

atom x y z
O1 -1.235 2.065 0.961
C2 -0.539 1.342 0.243
C3 -1.063 0.117 -0.335
C4 -2.340 -0.243 -0.079
O5 -3.178 0.451 0.689
C6 -2.938 -1.496 -0.657
O7 -2.335 -2.225 -1.391
O8 -4.202 -1.723 -0.285
C9 0.886 1.744 -0.076
C10 1.845 0.618 0.032
C11 2.633 -0.032 -0.861
C12 3.312 -1.058 -0.125
C13 2.878 -0.951 1.151
O14 1.980 0.065 1.270
H15 -0.457 -0.518 -0.960
H16 -2.664 1.244 0.998
H17 -4.482 -1.007 0.301
H18 0.905 2.112 -1.104
H19 1.152 2.566 0.586
H20 2.723 0.193 -1.909
H21 4.024 -1.772 -0.499
H22 3.095 -1.491 2.054

Bonds of each atom but hydrogen, with their lengths:
O1: C2 1.234
C2: O1 1.234, C3 1.452, C9 1.515
C3: C2 1.452, C4 1.351, H15 1.078
C4: C3 1.351, O5 1.332, C6 1.504
O5: C4 1.332, H16 0.994
C6: C4 1.504, O7 1.197, O8 1.337
O7: C6 1.197
O8: C6 1.337, H17 0.967
C9: C2 1.515, C10 1.483, H18 1.092, H19 1.088
C10: C9 1.483, C11 1.357, O14 1.363
C11: C10 1.357, C12 1.434, H20 1.076
C12: C11 1.434, C13 1.352, H21 1.075
C13: C12 1.352, O14 1.361, H22 1.074
O14: C10 1.363, C13 1.361

Double bonds: O1=C2, C3=C4, C6=O7
Aromatic bonds: C10:C11, C10:O14, C11:C12, C12:C13, C13:O14

C3=C4 Z: C2 and O5 on the same side

SMILES: O=C(/C=C(\O)C(=O)O)Cc1ccco1